# Calculated electron affinities of radicals (isolated molecules, 298.15 K, ±0.03 eV)

| radical | anion | electron affinity (eV) |
| --- | --- | --- |
| CC(=O)[C](CO)NC(=O)c1ccccc1 | CC(=O)[C-](CO)NC(=O)c1ccccc1 | 2.150 |
| [CH2]C(=O)C(CO)NC(=O)c1ccccc1 | [CH2-]C(=O)C(CO)NC(=O)c1ccccc1 | 2.711 |
| CC(=O)C(C[O])NC(=O)c1ccccc1 | CC(=O)C(C[O-])NC(=O)c1ccccc1 | 3.034 |
| CC(=O)C(CO)[N]C(=O)c1ccccc1 | CC(=O)C(CO)[N-]C(=O)c1ccccc1 | 3.579 |